Computed bonds broken and formed (gas phase, 298.15 K, bond dissociation enthalpies in kJ/mol, from a machine-learned potential, ±1.9 kJ/mol):

C=CCC(=O)S + CCl -> CC=CCC(=O)S + Cl
Broken: C-H in C=CCC(=O)S 465.1, C-Cl in CCl 349.7
Formed: C-C in CC=CCC(=O)S 426.7, H-Cl in Cl 431.1
ΔH = 814.8 - 857.8 = -43.0 kJ/mol